# Reaction enthalpies from bond strengths, computed (gas phase, 298.15 K, bond dissociation enthalpies in kcal/mol, ±0.5 kcal/mol)

CC(=O)OCC=CC=O + water, O → acetic acid, CC(=O)O + O=CC=CCO
Broken: C-O in CC(=O)OCC=CC=O 100.1, O-H in water, O 118.6
Formed: C-O in acetic acid, CC(=O)O 109.3, O-H in O=CC=CCO 105.8
ΔH = 218.7 - 215.1 = 3.6 kcal/mol